Acidities (computed, isolated molecules, 298.15 K, ±2 kJ/mol)

**C=Cc1cccc(OCOC(C)=O)c1**

{"ion_formed": "C=Cc1cccc(OCOC([CH2-])=O)c1", "atom": "C", "deprotonation_enthalpy_kj_per_mol": 1501.6}

**C=Cc1cccc(OC[N+](=O)[O-])c1**

{"ion_formed": "C=Cc1cccc(O[CH-][N+](=O)[O-])c1", "atom": "C", "deprotonation_enthalpy_kj_per_mol": 1458.9}